# Calculated electron affinities of radicals (gas phase, 298.15 K, from a machine-learned potential, ±2 kJ/mol)

radical	anion	electron affinity (kJ/mol)
N#Cc1cccnc1[O]	N#Cc1cccnc1[O-]	336